# Effects of one substituent, computed (isolated molecules, 298.15 K, ±0.5 kcal/mol)

## Bond dissociation enthalpy

| substituent | molecule | product | bond dissociation enthalpy (kcal/mol) |
| --- | --- | --- | --- |
| methylsulfonyl | CS(=O)(=O)C(Br)COC(F)(F)F | CS(=O)(=O)C(Br)[CH]OC(F)(F)F + [H] | 97.1 |
| dihydroxyboryl | OB(O)C(Br)COC(F)(F)F | OB(O)C(Br)[CH]OC(F)(F)F + [H] | 95.5 |
| fluoromethyl | FCC(Br)COC(F)(F)F | FCC(Br)[CH]OC(F)(F)F + [H] | 96.5 |
| trifluoromethyl | FC(F)(F)OCC(Br)C(F)(F)F | FC(F)(F)O[CH]C(Br)C(F)(F)F + [H] | 96.4 |
| H | FC(F)(F)OCCBr | FC(F)(F)O[CH]CBr + [H] | 95.8 |
| trifluoromethoxy | FC(F)(F)OCC(Br)OC(F)(F)F | FC(F)(F)O[CH]C(Br)OC(F)(F)F + [H] | 99.0 |

## Deprotonation enthalpy

| substituent | molecule | product | deprotonation enthalpy (kcal/mol) |
| --- | --- | --- | --- |
| vinyl | C=CCC(=O)OCC(=O)OC | C=CCC(=O)O[CH-]C(=O)OC | 367.2 |
| bromo | COC(=O)COC(=O)CBr | COC(=O)[CH-]OC(=O)CBr | 359.1 |
| methylsulfonyl | COC(=O)COC(=O)CS(C)(=O)=O | COC(=O)[CH-]OC(=O)CS(C)(=O)=O | 354.6 |
| methoxy | COCC(=O)OCC(=O)OC | COCC(=O)O[CH-]C(=O)OC | 363.8 |
| hydroxy | COC(=O)COC(=O)CO | COC(=O)[CH-]OC(=O)CO | 358.5 |
| carboxy | COC(=O)COC(=O)CC(=O)O | COC(=O)[CH-]OC(=O)CC(=O)O | 352.8 |
| cyano | COC(=O)COC(=O)CC#N | COC(=O)[CH-]OC(=O)CC#N | 352.2 |
| ethynyl | C#CCC(=O)OCC(=O)OC | C#CCC(=O)O[CH-]C(=O)OC | 363.8 |

## Hydrolysis of the C(=O)-N bond with O

| substituent | molecule | product | reaction enthalpy (kcal/mol) |
| --- | --- | --- | --- |
| difluoromethyl | O=CN(CO)CC(F)F | O=CO + OCNCC(F)F | 7.3 |
| fluoro | O=CN(CO)CF | O=CO + OCNCF | 3.0 |
| 2-furyl | O=CN(CO)Cc1ccco1 | O=CO + OCNCc1ccco1 | 8.1 |
| cyclobutyl | O=CN(CO)CC1CCC1 | O=CO + OCNCC1CCC1 | 10.0 |
| trifluoromethyl | O=CN(CO)CC(F)(F)F | O=CO + OCNCC(F)(F)F | 6.2 |
| methylsulfonyl | CS(=O)(=O)CN(C=O)CO | CS(=O)(=O)CNCO + O=CO | 7.7 |
| H | CN(C=O)CO | CNCO + O=CO | 8.5 |
| propargyl | C#CCCN(C=O)CO | C#CCCNCO + O=CO | 8.1 |